**Acidities (calculated, isolated molecules, 298.15 K, from a machine-learned potential, ±2 kJ/mol)**

**CS(=O)(=O)C1CCc2nocc2C1**

ion formed	atom	deprotonation enthalpy (kJ/mol)
[CH2-]S(=O)(=O)C1CCc2nocc2C1	C	1500
CS(=O)(=O)[C-]1CCc2nocc2C1	C	1506

**C[SiH2]c1ccc(N)cc1**

ion formed	atom	deprotonation enthalpy (kJ/mol)
C[SiH2]c1ccc([NH-])cc1	N	1506

**CC(=O)NCC(C)CNC(C)=O**

ion formed	atom	deprotonation enthalpy (kJ/mol)
CC(=O)[N-]CC(C)CNC(C)=O	N	1452
[CH2-]C(=O)NCC(C)CNC(C)=O	C	1520

**CCC(CC(C(=O)OC)c1nn[nH]c1OC)c1nnncc1O**

ion formed	atom	deprotonation enthalpy (kJ/mol)
CCC(CC(C(=O)OC)c1nn[nH]c1OC)c1nnncc1[O-]	O	1355
CCC(C[C-](C(=O)OC)c1nn[nH]c1OC)c1nnncc1O	C	1416

**O=C(NC[N+](=O)[O-])c1cccc(C(F)(F)F)c1**

ion formed	atom	deprotonation enthalpy (kJ/mol)
O=C([N-]C[N+](=O)[O-])c1cccc(C(F)(F)F)c1	N	1390
O=C(N[CH-][N+](=O)[O-])c1cccc(C(F)(F)F)c1	C	1413